## Tautomeric equilibria (calculated, isolated molecules, 298.15 K, ±0.7 kcal/mol)

tautomer A	tautomer B	ΔH (A to B) (kcal/mol)	ΔG (A to B) (kcal/mol)
C=CC(C#N)NC(=O)c1ccccc1	C=CC(C#N)N=C(O)c1ccccc1	13.3	13.7
C=CC(CC)NC(=O)c1ccccc1	C=CC(CC)N=C(O)c1ccccc1	12.1	12.4
C=CC(CN)NC(=O)c1ccccc1	C=CC(CN)N=C(O)c1ccccc1	10.8	11.6
C=CC(F)NC(=O)c1ccccc1	C=CC(F)N=C(O)c1ccccc1	11.2	11.7
C=CC(N)NC(=O)c1ccccc1	C=CC(N)N=C(O)c1ccccc1	10.3	11.0
C=CC(NC(=O)c1ccccc1)C(=O)O	C=CC(NC(=O)c1ccccc1)=C(O)O	12.5	13.8
C=CC(NC(=O)c1ccccc1)C(=O)O	C=CC(N=C(O)c1ccccc1)=C(O)O	25.7	26.7
C=CC(NC(=O)c1ccccc1)C(=O)O	C=CC(N=C(O)c1ccccc1)C(=O)O	12.2	13.0
C=CC(NC(=O)c1ccccc1)C(C)C	C=CC(N=C(O)c1ccccc1)C(C)C	12.4	12.8
C=CC(NC(=O)c1ccccc1)C1CC1	C=CC(N=C(O)c1ccccc1)C1CC1	12.2	12.6
C=CC(NC(=O)c1ccccc1)OC	C=CC(N=C(O)c1ccccc1)OC	10.6	11.2
C=CC(NC(=O)c1ccccc1)S(C)(=O)=O	C=CC(N=C(O)c1ccccc1)S(C)(=O)=O	8.9	9.7
C=CC(NC(=O)c1ccccc1)c1ccccc1	C=CC(N=C(O)c1ccccc1)c1ccccc1	12.5	12.6
C=CC(NC(C)=O)NC(=O)c1ccccc1	C=CC(N=C(C)O)N=C(O)c1ccccc1	23.1	23.8
C=CC(NC(C)=O)NC(=O)c1ccccc1	C=CC(NC(=C)O)NC(=O)c1ccccc1	23.8	25.3
C=CC(NC(C)=O)NC(=O)c1ccccc1	C=CC(N=C(C)O)NC(=O)c1ccccc1	8.2	9.5
C=CC(NC(C)=O)NC(=O)c1ccccc1	C=CC(N=C(O)c1ccccc1)NC(=C)O	36.3	37.5